Isomers of C8H12N2O2, calculated (isolated molecules, 298.15 K, ±0.5 kcal/mol):

{"isomer": "COCc1ccc(NC(C)=O)[nH]1", "relative_enthalpy_kcal_per_mol": 38.8}
{"isomer": "CN(C)C(=O)CCC(=O)CC#N", "relative_enthalpy_kcal_per_mol": 36.8}
{"isomer": "C=CN1C[C@H](NC(C)=O)CC1=O", "relative_enthalpy_kcal_per_mol": 23.8}
{"isomer": "NC(=O)[C@H]1CC(=O)N(C2CC2)C1", "relative_enthalpy_kcal_per_mol": 33.4}
{"isomer": "C=CN1CC[C@H](C(N)=O)CC1=O", "relative_enthalpy_kcal_per_mol": 22.6}
{"isomer": "C=C[C@H]1CC(=O)N(NC(C)=O)C1", "relative_enthalpy_kcal_per_mol": 47.8}
{"isomer": "CC(=O)Nc1ccc(CCO)[nH]1", "relative_enthalpy_kcal_per_mol": 27.5}
{"isomer": "COC(=O)c1ccc(N(C)C)[nH]1", "relative_enthalpy_kcal_per_mol": 40.7}
{"isomer": "CC(C)(C)c1cc(=O)[nH]c(=O)[nH]1", "relative_enthalpy_kcal_per_mol": 0.0}
{"isomer": "CC(=O)Nc1ccc(N(C)C)o1", "relative_enthalpy_kcal_per_mol": 47.7}
{"isomer": "C=C[C@H]1CCN(C(N)=O)C(=O)C1", "relative_enthalpy_kcal_per_mol": 16.5}
{"isomer": "NC(=O)N1C[C@H](C2CC2)CC1=O", "relative_enthalpy_kcal_per_mol": 20.0}